**Spring of single atoms of O and P, P12O13, computed**

Start (Å):
P 2.31 -0.01 -0.03
O 1.88 1.47 0.27
O 0.60 2.24 0.59
P -0.89 2.18 0.92
O -1.94 1.20 1.29
P -2.22 -0.17 1.58
P -1.72 -1.57 1.86
O -0.44 -2.33 2.24
P 1.04 -2.04 2.43
O 2.03 -1.06 2.80
O 2.34 0.36 3.18
O 1.49 1.64 3.37
O 0.26 2.18 3.70
O -1.19 2.08 4.04
P -2.21 0.83 4.28
O -2.19 -0.58 4.68
O -1.40 -1.78 4.90
P -0.05 -2.40 5.30
P 1.24 -1.82 5.65
O 2.17 -0.71 6.02
O 2.17 0.76 6.32
P 1.23 1.95 6.55
P -0.07 2.33 6.86
P -1.59 1.74 7.22
P -2.25 0.50 7.44

Relaxed: P8O9, O3, P2O and P2
Energy released: 75.9 eV, ±2%

Relaxed positions (Å):
P 2.56 0.64 2.02
O 1.52 1.41 2.71
O -0.56 2.65 0.25
P -1.15 2.13 1.47
O -2.31 1.05 1.08
P -3.09 0.04 2.15
P -1.86 -1.78 1.69
O -0.38 -1.05 1.83
P 0.92 -1.94 2.26
O 2.10 -0.90 1.80
O 3.57 -0.53 4.68
O 4.24 0.35 5.30
O 4.50 1.42 4.66
O -0.74 0.31 4.38
P -2.35 0.61 4.21
O -2.91 -0.85 4.80
O -1.98 -2.59 3.12
P -2.03 -2.24 4.74
P -0.07 -1.05 5.03
O 0.91 -1.65 3.87
O 1.70 1.62 5.75
P 0.90 2.75 5.27
P -0.13 4.26 4.81
P -2.04 1.79 7.51
P -0.72 0.57 8.11